Bond dissociation enthalpies, computed (gas phase, 298.15 K, ±0.03 eV)

O=C(Cc1ccc(F)cc1)N=Cc1ccncc1

bond,radicals formed,bond dissociation enthalpy (eV)
C-C,O=[C]N=Cc1ccncc1 + [CH2]c1ccc(F)cc1,2.309
C-C,[CH2]C(=O)N=Cc1ccncc1 + Fc1cc[c]cc1,4.259
C-F,O=C(Cc1cc[c]cc1)N=Cc1ccncc1 + [F],5.483
C-N,O=[C]Cc1ccc(F)cc1 + [N]=Cc1ccncc1,3.435
C-C,[CH]=NC(=O)Cc1ccc(F)cc1 + [c]1ccncc1,4.648
C-H,O=C([CH]c1ccc(F)cc1)N=Cc1ccncc1 + [H],3.601
C-H,O=C(Cc1[c]cc(F)cc1)N=Cc1ccncc1 + [H],4.918
C-H,O=C(Cc1c[c]c(F)cc1)N=Cc1ccncc1 + [H],4.999
C-H,O=C(Cc1ccc(F)cc1)N=[C]c1ccncc1 + [H],4.275
C-H,O=C(Cc1ccc(F)cc1)N=Cc1[c]cncc1 + [H],4.938
C-H,O=C(Cc1ccc(F)cc1)N=Cc1c[c]ncc1 + [H],4.669

C=CC(Cl)CCOC

bond,radicals formed,bond dissociation enthalpy (eV)
C-C,[CH]=C + COCC[CH]Cl,4.297
C-Cl,C=C[CH]CCOC + [Cl],3.121
C-C,C=C[CH]Cl + [CH2]COC,3.303
C-C,[CH2]C(Cl)C=C + [CH2]OC,3.794
C-O,[CH2]CC(Cl)C=C + C[O],3.766
C-O,C=CC(Cl)CC[O] + [CH3],3.650
C-H,[CH]=CC(Cl)CCOC + [H],4.843
C-H,C=[C]C(Cl)CCOC + [H],4.682
C-H,C=C[C](Cl)CCOC + [H],3.674
C-H,C=CC(Cl)[CH]COC + [H],4.326
C-H,C=CC(Cl)C[CH]OC + [H],4.161
C-H,[CH2]OCCC(Cl)C=C + [H],4.188

Clc1cc2ccc(-c3ccccc3)cc2o1

bond,radicals formed,bond dissociation enthalpy (eV)
C-Cl,[Cl] + [c]1cc2ccc(-c3ccccc3)cc2o1,4.391
C-C,Clc1cc2cc[c]cc2o1 + [c]1ccccc1,5.136
C-H,Clc1[c]c2ccc(-c3ccccc3)cc2o1 + [H],5.262
C-H,Clc1cc2[c]cc(-c3ccccc3)cc2o1 + [H],4.928
C-H,Clc1cc2c[c]c(-c3ccccc3)cc2o1 + [H],4.903
C-H,Clc1cc2ccc(-c3[c]cccc3)cc2o1 + [H],4.876
C-H,Clc1cc2ccc(-c3c[c]ccc3)cc2o1 + [H],4.884
C-H,Clc1cc2ccc(-c3cc[c]cc3)cc2o1 + [H],4.901
C-H,Clc1cc2ccc(-c3ccccc3)[c]c2o1 + [H],5.000

C#Cc1cc2ccc(NC(C)=O)cc2o1

bond,radicals formed,bond dissociation enthalpy (eV)
C-C,[C]#C + CC(=O)Nc1ccc2c[c]oc2c1,6.348
C-N,C#Cc1cc2cc[c]cc2o1 + CC([NH])=O,4.765
C-N,C#Cc1cc2ccc([NH])cc2o1 + C[C]=O,3.513
C-C,C#Cc1cc2ccc(N[C]=O)cc2o1 + [CH3],3.818
C-H,[C]#Cc1cc2ccc(NC(C)=O)cc2o1 + [H],5.383
C-H,C#Cc1[c]c2ccc(NC(C)=O)cc2o1 + [H],5.228
C-H,C#Cc1cc2[c]cc(NC(C)=O)cc2o1 + [H],4.931
C-H,C#Cc1cc2c[c]c(NC(C)=O)cc2o1 + [H],4.922
N-H,C#Cc1cc2ccc([N]C(C)=O)cc2o1 + [H],4.076
C-H,C#Cc1cc2ccc(NC([CH2])=O)cc2o1 + [H],4.273
C-H,C#Cc1cc2ccc(NC(C)=O)[c]c2o1 + [H],5.017